Computed enthalpies of isomers of C15H17N3O4 (isolated molecules, 298.15 K, machine-learned potential, ±0.3 kcal/mol)

isomer                                           relative enthalpy (kcal/mol)
C#Cc1cccc(O[C@@H](C)NC(=O)[C@@H]2COCN2)c1C(N)=O  0.0
C#Cc1cccc(O[C@@H](C)NC(=O)[C@H]2COCN2)c1C(N)=O   2.9